Isomers (calculated, isolated molecules, 298.15 K):

**C8H13NO4 (±0.01 eV)**

{"isomer": "CC(=O)O[C@H]1CCCC[C@H]1[N+](=O)[O-]", "enthalpy_above_the_lowest_of_these_ev": 0.045}
{"isomer": "CC(=O)O[C@H]1CCCC[C@@H]1[N+](=O)[O-]", "enthalpy_above_the_lowest_of_these_ev": 0.000}

**C15H20O3 (±0.012 eV)**

{"isomer": "C=C[C@H](OC/C=C\\COC)c1ccc(OC)cc1", "enthalpy_above_the_lowest_of_these_ev": 0.005}
{"isomer": "C=C[C@H](OC/C=C/COC)c1ccc(OC)cc1", "enthalpy_above_the_lowest_of_these_ev": 0.000}

**C5H7N7O (±0.02 eV)**

{"isomer": "NNC#CCC(=O)Nc1nn[nH]n1", "enthalpy_above_the_lowest_of_these_ev": 0.418}
{"isomer": "ONc1cnn(Cc2cn[nH]n2)n1", "enthalpy_above_the_lowest_of_these_ev": 0.000}